**Tautomeric equilibria, computed (gas phase, 298.15 K, ±0.02 eV)**

tautomer A                  tautomer B                  ΔH (A to B) (eV)  ΔG (A to B) (eV)  B at equilibrium (%)
COc1ccc(CC(=O)C(O)CC#N)cc1  COc1ccc(C=C(O)C(O)CC#N)cc1  0.404             0.400             <1
COc1ccc(CC(=O)C(O)CC#N)cc1  COc1ccc(CC(O)C(=O)CC#N)cc1  0.104             0.114             1
COc1ccc(CC(=O)C(O)CC#N)cc1  COc1ccc(CC(O)C(O)=CC#N)cc1  0.253             0.253             <1
COc1ccc(CC(=O)C(O)CC#N)cc1  COc1ccc(CC(O)=C(O)CC#N)cc1  0.406             0.397             <1
CP(C)CC(=O)C(O)CCl          CP(C)CC(O)C(=O)CCl          0.158             0.150             <1
CP(C)CC(=O)C(O)CCl          CP(C)C=C(O)C(O)CCl          0.371             0.357             <1
CP(C)CC(=O)C(O)CCl          CP(C)CC(O)C(O)=CCl          0.526             0.517             <1
CP(C)CC(=O)C(O)CCl          CP(C)CC(O)=C(O)CCl          0.359             0.372             <1
CS(=O)(=O)CC(=O)CO          CS(=O)(=O)CC(O)=CO          0.294             0.295             <1
CS(=O)(=O)CC(=O)CO          CS(=O)(=O)C=C(O)CO          0.256             0.256             <1
CS(=O)(=O)CC(=O)CO          CS(=O)(=O)CC(O)C=O          0.127             0.117             1